Computed bond dissociation enthalpy by substituent (isolated molecules, 298.15 K, from a machine-learned potential, ±0.5 kcal/mol)

substituent	molecule	product	bond dissociation enthalpy (kcal/mol)
tert-butyl	CN(CC(C)(C)C)[N+](=O)[O-]	[CH3] + CC(C)(C)C[N][N+](=O)[O-]	83.2
dimethylamino	CN(C)CN(C)[N+](=O)[O-]	CN(C)C[N][N+](=O)[O-] + [CH3]	83.9
methyl	CCN(C)[N+](=O)[O-]	CC[N][N+](=O)[O-] + [CH3]	84.1
H	CN(C)[N+](=O)[O-]	[CH3] + C[N][N+](=O)[O-]	84.2
ethyl	CCCN(C)[N+](=O)[O-]	CCC[N][N+](=O)[O-] + [CH3]	84.5
isopropenyl	C=C(C)CN(C)[N+](=O)[O-]	C=C(C)C[N][N+](=O)[O-] + [CH3]	84.9
4-methylphenyl	Cc1ccc(CN(C)[N+](=O)[O-])cc1	Cc1ccc(C[N][N+](=O)[O-])cc1 + [CH3]	85.0
propargyl	C#CCCN(C)[N+](=O)[O-]	C#CCC[N][N+](=O)[O-] + [CH3]	85.2
4-(trifluoromethyl)phenyl	CN(Cc1ccc(C(F)(F)F)cc1)[N+](=O)[O-]	[CH3] + O=[N+]([O-])[N]Cc1ccc(C(F)(F)F)cc1	85.5
acetoxy	CC(=O)OCN(C)[N+](=O)[O-]	CC(=O)OC[N][N+](=O)[O-] + [CH3]	88.7
fluoro	CN(CF)[N+](=O)[O-]	[CH3] + O=[N+]([O-])[N]CF	89.7
trifluoromethoxy	CN(COC(F)(F)F)[N+](=O)[O-]	[CH3] + O=[N+]([O-])[N]COC(F)(F)F	90.2